**Isomers (calculated, isolated molecules, 298.15 K)**

C11H11FO3 (±0.03 eV):

isomer: enthalpy above the lowest of these (eV)
COCC(=O)CC(=O)c1ccc(F)cc1: 0.552
COC(=O)/C=C/[C@H](O)c1ccc(F)cc1: 0.296
CC(=O)O/C=C(\O)Cc1ccc(F)cc1: 0.000

C10H18BF3N2O5S3 (±0.015 eV):

NS(=O)(=O)[C@H]1CS[C@H](OC(F)(F)F)[C@H]2SCCC[C@@H]2[C@H]1NB(O)O: 0.145
NS(=O)(=O)[C@H]1CS[C@H](OC(F)(F)F)[C@H]2SCCC[C@@H]2[C@@H]1NB(O)O: 0.133
NS(=O)(=O)[C@H]1CS[C@H](OC(F)(F)F)[C@H]2SCCC[C@H]2[C@@H]1NB(O)O: 0.018
NS(=O)(=O)[C@H]1CS[C@H](OC(F)(F)F)[C@H]2SCCC[C@H]2[C@H]1NB(O)O: 0.000

C5H8BrNO (±0.008 eV):

C=C[C@H](N)O/C=C/Br: 0.026
C=C[C@H](N)O/C=C\Br: 0.000

C7H10O4Si (±0.02 eV):

O=C(OC[SiH3])OCc1ccco1: 1.588
CC(=O)OCO[SiH2]c1ccco1: 0.000